Effects of one substituent (computed, gas phase, 298.15 K, machine-learned potential, ±2 kJ/mol)

Bond dissociation enthalpy

{"substituent": "tert-butyl", "molecule": "CC(C)(C)CC(C)(C)C(F)(F)F", "product": "C[C](CC(C)(C)C)C(F)(F)F + [CH3]", "bond_dissociation_enthalpy_kj_per_mol": 345.6}
{"substituent": "methylsulfonyl", "molecule": "CC(C)(CS(C)(=O)=O)C(F)(F)F", "product": "[CH3] + C[C](CS(C)(=O)=O)C(F)(F)F", "bond_dissociation_enthalpy_kj_per_mol": 357.0}
{"substituent": "methylthio", "molecule": "CSCC(C)(C)C(F)(F)F", "product": "CSC[C](C)C(F)(F)F + [CH3]", "bond_dissociation_enthalpy_kj_per_mol": 364.2}
{"substituent": "aminomethyl", "molecule": "CC(C)(CCN)C(F)(F)F", "product": "[CH3] + C[C](CCN)C(F)(F)F", "bond_dissociation_enthalpy_kj_per_mol": 364.7}
{"substituent": "mercapto", "molecule": "CC(C)(CS)C(F)(F)F", "product": "[CH3] + C[C](CS)C(F)(F)F", "bond_dissociation_enthalpy_kj_per_mol": 367.8}
{"substituent": "ethyl", "molecule": "CCCC(C)(C)C(F)(F)F", "product": "CCC[C](C)C(F)(F)F + [CH3]", "bond_dissociation_enthalpy_kj_per_mol": 368.7}
{"substituent": "nitro", "molecule": "CC(C)(C[N+](=O)[O-])C(F)(F)F", "product": "[CH3] + C[C](C[N+](=O)[O-])C(F)(F)F", "bond_dissociation_enthalpy_kj_per_mol": 373.2}
{"substituent": "phenyl", "molecule": "CC(C)(Cc1ccccc1)C(F)(F)F", "product": "[CH3] + C[C](Cc1ccccc1)C(F)(F)F", "bond_dissociation_enthalpy_kj_per_mol": 373.8}

{"substituent": "4-chlorophenyl", "molecule": "O=CN(C[SiH3])Cc1ccc(Cl)cc1", "product": "O=CN([CH]c1ccc(Cl)cc1)C[SiH3] + [H]", "bond_dissociation_enthalpy_kj_per_mol": 363.6}
{"substituent": "acetamido", "molecule": "CC(=O)NCN(C=O)C[SiH3]", "product": "CC(=O)N[CH]N(C=O)C[SiH3] + [H]", "bond_dissociation_enthalpy_kj_per_mol": 380.9}
{"substituent": "H", "molecule": "CN(C=O)C[SiH3]", "product": "[CH2]N(C=O)C[SiH3] + [H]", "bond_dissociation_enthalpy_kj_per_mol": 389.7}
{"substituent": "trifluoromethyl", "molecule": "O=CN(C[SiH3])CC(F)(F)F", "product": "O=CN([CH]C(F)(F)F)C[SiH3] + [H]", "bond_dissociation_enthalpy_kj_per_mol": 396.4}
{"substituent": "carboxymethyl", "molecule": "O=CN(C[SiH3])CCC(=O)O", "product": "O=CN([CH]CC(=O)O)C[SiH3] + [H]", "bond_dissociation_enthalpy_kj_per_mol": 397.4}
{"substituent": "cyanomethyl", "molecule": "N#CCCN(C=O)C[SiH3]", "product": "N#CC[CH]N(C=O)C[SiH3] + [H]", "bond_dissociation_enthalpy_kj_per_mol": 402.2}

Proton affinity

{"substituent": "cyanomethyl", "molecule": "CC(C)NC(=O)NCC#N", "product": "CC(C)NC(=[OH+])NCC#N", "proton_affinity_kj_per_mol": 882.8}
{"substituent": "H", "molecule": "CC(C)NC(N)=O", "product": "CC(C)NC(N)=[OH+]", "proton_affinity_kj_per_mol": 904.6}
{"substituent": "dihydroxyboryl", "molecule": "CC(C)NC(=O)NB(O)O", "product": "CC(C)NC(=[OH+])NB(O)O", "proton_affinity_kj_per_mol": 911.3}
{"substituent": "methylsulfinyl", "molecule": "CC(C)NC(=O)NS(C)=O", "product": "CC(C)NC(=[OH+])NS(C)=O", "proton_affinity_kj_per_mol": 913.0}
{"substituent": "ethyl", "molecule": "CCNC(=O)NC(C)C", "product": "CCNC(=[OH+])NC(C)C", "proton_affinity_kj_per_mol": 927.2}
{"substituent": "cyclopropyl", "molecule": "CC(C)NC(=O)NC1CC1", "product": "CC(C)NC(=[OH+])NC1CC1", "proton_affinity_kj_per_mol": 932.3}
{"substituent": "tert-butyl", "molecule": "CC(C)NC(=O)NC(C)(C)C", "product": "CC(C)NC(=[OH+])NC(C)(C)C", "proton_affinity_kj_per_mol": 932.8}
{"substituent": "allyl", "molecule": "C=CCNC(=O)NC(C)C", "product": "C=CCNC(=[OH+])NC(C)C", "proton_affinity_kj_per_mol": 936.1}